**Enthalpies of isomers of C12H9N5O (calculated, isolated molecules, 298.15 K, machine-learned potential, ±0.03 eV)**

isomer,enthalpy above the lowest of these (eV)
O=C(Nc1cccnc1)n1cnc2ncccc21,0.000
C#Cc1nccc(Cc2cc(C(N)=O)ncn2)n1,1.561